Geometry (computed, isolated molecules, Å, at the energy minimum)

**C1CNC[C@H]2CCNCC[C@H]2NC1, C10H21N3**

Rotational constants (GHz): 1.432, 0.559, 0.464

34
C10H21N3
C 2.5650 -1.0694 -1.1916
C 2.5669 -1.7021 0.1986
N 1.2379 -2.1109 0.6619
C 0.4872 -1.1552 1.4779
C -0.6082 -0.4188 0.7084
C -1.3327 0.5476 1.6432
C -2.7436 0.9885 1.1500
N -3.1700 0.5056 -0.1541
C -2.4360 1.0560 -1.2906
C -0.9685 1.4079 -1.0507
C -0.0569 0.2924 -0.5463
N 1.2768 0.8377 -0.2737
C 2.3160 0.4360 -1.2096
H 3.5300 -1.2467 -1.6718
H 1.8199 -1.5949 -1.7899
H 3.0515 -1.0248 0.9135
H 3.1715 -2.6086 0.1498
H 1.3404 -2.9643 1.1873
H -0.0039 -1.7115 2.2798
H 1.1549 -0.4251 1.9451
H -1.3097 -1.1867 0.3710
H -0.6949 1.4210 1.8038
H -1.4387 0.0726 2.6214
H -3.4892 0.6539 1.8709
H -2.8066 2.0777 1.1301
H -3.1276 -0.5015 -0.1734
H -2.5206 0.3455 -2.1147
H -2.9399 1.9706 -1.6156
H -0.5550 1.7974 -1.9853
H -0.9223 2.2330 -0.3318
H 0.0394 -0.4615 -1.3306
H 1.2348 1.8459 -0.2313
H 3.2304 0.9500 -0.9068
H 2.1018 0.7422 -2.2448

**C1CNC[C@H]2CCNCC[C@@H]2NC1, C10H21N3**

Rotational constants (GHz): 1.484, 0.558, 0.449

34
C10H21N3
C -2.8091 -0.4729 1.4355
C -2.5620 -1.5135 0.3453
N -2.1528 -0.9196 -0.9352
C -0.7530 -1.1565 -1.2852
C 0.2548 -0.6243 -0.2661
C 1.6736 -1.0024 -0.7326
C 2.4481 0.0391 -1.5525
N 3.1941 1.0201 -0.7763
C 2.3936 1.9795 -0.0296
C 1.2547 1.4425 0.8412
C 0.0846 0.8776 0.0261
N -1.1936 1.2484 0.6440
C -1.6317 0.4347 1.7816
H -3.6385 0.1623 1.1113
H -3.1436 -0.9884 2.3400
H -3.4911 -2.0653 0.1933
H -1.8210 -2.2469 0.6847
H -2.7272 -1.2948 -1.6752
H -0.5510 -2.2317 -1.4070
H -0.5662 -0.6827 -2.2536
H 0.0871 -1.1611 0.6706
H 2.2930 -1.2517 0.1325
H 1.6016 -1.9228 -1.3188
H 1.7837 0.5767 -2.2335
H 3.1701 -0.4860 -2.1792
H 3.8077 0.5276 -0.1394
H 1.9631 2.6838 -0.7476
H 3.0839 2.5520 0.5907
H 1.6380 0.7010 1.5497
H 0.8618 2.2753 1.4266
H 0.0812 1.4020 -0.9353
H -1.8984 1.1596 -0.0738
H -0.7967 -0.1540 2.1691
H -1.9390 1.0923 2.5986

**CS(=O)(=O)c1ncc(CO)c2c1CC[C@H](S(N)(=O)=O)CS2, C11H16N2O5S3**

Rotational constants (GHz): 0.314, 0.189, 0.132

37
C11H16N2O5S3
C -2.6349 3.7431 0.1675
S -1.9895 2.3757 1.0693
O -0.6780 2.7200 1.5446
O -2.9816 1.9391 2.0089
C -1.7794 1.0977 -0.1689
N -2.2827 1.3873 -1.3588
C -2.1268 0.4770 -2.3224
C -1.4341 -0.7142 -2.1543
C -1.2535 -1.6531 -3.3197
O 0.0817 -1.6879 -3.7877
C -0.8966 -0.9768 -0.8873
C -1.1034 -0.0822 0.1675
C -0.6479 -0.3832 1.5681
C 0.8544 -0.1768 1.8040
C 1.6921 -1.3779 1.3834
S 3.4015 -1.1368 1.8592
N 3.8512 0.1766 0.9754
O 4.1541 -2.2457 1.3606
O 3.4145 -0.7869 3.2428
C 1.6329 -1.7402 -0.0941
S 0.0518 -2.4523 -0.6375
H -2.7433 4.5201 0.9221
H -1.9259 4.0397 -0.5979
H -3.5931 3.4770 -0.2633
H -2.5549 0.7230 -3.2860
H -1.5986 -2.6546 -3.0508
H -1.8610 -1.3057 -4.1528
H 0.5931 -2.1545 -3.1190
H -1.1981 0.2397 2.2674
H -0.9122 -1.4197 1.7905
H 1.0173 -0.0063 2.8667
H 1.1853 0.7196 1.2776
H 1.4105 -2.2518 1.9785
H 3.9705 0.9960 1.5539
H 4.6685 -0.0305 0.4196
H 2.3629 -2.5196 -0.3088
H 1.8532 -0.8749 -0.7183